**Geometry, computed (isolated molecules, Å, at the energy minimum)**

CS(=O)(=O)c1ccnc(N)n1, C5H7N3O2S:

18
CS(=O)(=O)c1ccnc(N)n1
C -0.333 -1.243 2.366
S -0.319 -1.897 0.731
O 0.756 -2.838 0.610
O -1.654 -2.277 0.383
C 0.122 -0.478 -0.266
C 1.053 -0.621 -1.275
C 1.257 0.523 -2.043
N 0.630 1.670 -1.818
C -0.231 1.682 -0.787
N -0.833 2.865 -0.506
N -0.530 0.644 0.006
H 0.670 -0.919 2.628
H -0.651 -2.067 3.002
H -1.042 -0.423 2.404
H 1.570 -1.551 -1.444
H 1.953 0.516 -2.872
H -1.636 2.839 0.092
H -0.783 3.577 -1.210

Rotational constants (GHz): 2.007, 0.696, 0.581

C=C(/C=C/C=O)CCl, C6H7ClO:

15
C=C(/C=C/C=O)CCl
C 0.063 1.765 -1.430
C 0.325 0.833 -0.501
C -0.668 -0.185 -0.184
C -0.541 -1.153 0.739
C -1.645 -2.088 0.971
O -1.626 -2.968 1.803
C 1.624 0.852 0.240
Cl 2.681 -0.511 -0.253
H -0.878 1.771 -1.961
H 0.783 2.533 -1.675
H -1.594 -0.134 -0.749
H 0.352 -1.290 1.333
H -2.529 -1.939 0.324
H 2.174 1.762 0.031
H 1.478 0.753 1.312

Rotational constants (GHz): 2.433, 0.931, 0.708

C[C@@H]1Cc2ncc([C@H](C)[Si](C)(C)C)nc21, C12H20N2Si:

35
C[C@@H]1Cc2ncc([C@H](C)[Si](C)(C)C)nc21
C -1.032 2.436 3.553
C 0.172 2.306 2.642
C 0.560 3.600 1.812
C 0.269 2.775 0.575
N 0.254 2.856 -0.744
C -0.141 1.691 -1.292
C -0.492 0.533 -0.571
C -0.882 -0.721 -1.292
C -2.131 -1.368 -0.683
Si 0.582 -1.931 -1.357
C 0.960 -2.581 0.350
C 0.122 -3.345 -2.490
C 2.067 -1.034 -2.051
N -0.459 0.493 0.783
C -0.069 1.644 1.297
H -0.802 3.063 4.414
H -1.868 2.886 3.016
H -1.351 1.459 3.914
H 1.025 1.886 3.177
H -0.113 4.440 1.976
H 1.591 3.929 1.927
H -0.191 1.663 -2.373
H -1.087 -0.456 -2.334
H -2.983 -0.689 -0.727
H -2.399 -2.279 -1.218
H -1.961 -1.618 0.362
H 1.821 -3.252 0.318
H 1.182 -1.767 1.040
H 0.116 -3.139 0.757
H -0.151 -2.986 -3.483
H 0.963 -4.032 -2.604
H -0.719 -3.918 -2.097
H 2.921 -1.709 -2.128
H 1.863 -0.643 -3.049
H 2.360 -0.195 -1.418

Rotational constants (GHz): 1.036, 0.310, 0.291

C[Si](C)(C)c1cccc(COc2ccc(O)cc2)c1, C16H20O2Si:

39
C[Si](C)(C)c1cccc(COc2ccc(O)cc2)c1
C -3.635 -1.737 1.845
Si -2.435 -1.211 0.513
C -2.606 -2.319 -0.981
C -2.758 0.561 0.018
C -0.682 -1.329 1.168
C -0.397 -1.572 2.515
C 0.917 -1.604 2.975
C 1.967 -1.384 2.093
C 1.711 -1.147 0.743
C 2.870 -0.937 -0.202
O 2.497 -0.418 -1.462
C 2.159 0.907 -1.525
C 2.067 1.757 -0.430
C 1.713 3.094 -0.622
C 1.448 3.577 -1.892
O 1.097 4.877 -2.137
C 1.535 2.722 -2.988
C 1.888 1.397 -2.803
C 0.396 -1.128 0.295
H -4.658 -1.688 1.470
H -3.447 -2.761 2.170
H -3.573 -1.088 2.719
H -3.610 -2.251 -1.401
H -2.418 -3.361 -0.721
H -1.898 -2.038 -1.762
H -3.757 0.680 -0.405
H -2.035 0.892 -0.730
H -2.673 1.227 0.878
H -1.204 -1.737 3.217
H 1.121 -1.792 4.020
H 2.988 -1.396 2.454
H 3.342 -1.892 -0.426
H 3.622 -0.294 0.265
H 2.242 1.400 0.573
H 1.639 3.751 0.235
H 1.061 5.350 -1.303
H 1.327 3.108 -3.976
H 1.963 0.721 -3.643
H 0.216 -0.938 -0.757

Rotational constants (GHz): 0.466, 0.213, 0.177

C=C[C@@H]([SiH3])O/C=C/c1ccc(N)cc1, C11H15NOSi:

29
C=C[C@@H]([SiH3])O/C=C/c1ccc(N)cc1
C 3.189 0.834 -1.323
C 2.945 1.635 -0.288
C 1.718 2.477 -0.125
Si 2.126 4.309 -0.402
O 0.692 2.186 -1.072
C -0.098 1.103 -0.833
C 0.036 0.189 0.133
C -0.901 -0.925 0.319
C -0.457 -2.113 0.904
C -1.302 -3.200 1.076
C -2.635 -3.131 0.669
N -3.478 -4.242 0.785
C -3.094 -1.944 0.096
C -2.244 -0.860 -0.066
H 4.113 0.279 -1.386
H 2.467 0.712 -2.117
H 3.681 1.744 0.501
H 1.320 2.355 0.890
H 0.951 5.137 -0.075
H 3.250 4.677 0.482
H 2.513 4.495 -1.810
H -0.893 1.059 -1.565
H 0.896 0.217 0.790
H 0.575 -2.191 1.222
H -0.927 -4.111 1.524
H -3.219 -4.875 1.523
H -4.455 -4.008 0.839
H -4.129 -1.866 -0.212
H -2.640 0.058 -0.479

Rotational constants (GHz): 1.888, 0.215, 0.202

COC(CC1CC1)(OC)S(C)(=O)=O, C8H16O4S:

29
COC(CC1CC1)(OC)S(C)(=O)=O
C 1.134 -1.137 -2.113
O 1.365 -0.596 -0.814
C 0.266 -0.444 0.012
C -0.834 0.445 -0.552
C -0.312 1.791 -0.978
C -0.211 2.899 0.026
C -1.273 2.945 -1.038
O 0.680 0.087 1.217
C 1.941 -0.367 1.726
S -0.454 -2.151 0.359
C -1.307 -1.937 1.896
O 0.639 -3.059 0.583
O -1.436 -2.460 -0.648
H 0.718 -2.141 -2.059
H 0.470 -0.498 -2.696
H 2.109 -1.173 -2.586
H -1.318 -0.073 -1.379
H -1.591 0.575 0.225
H 0.455 1.766 -1.739
H -0.517 2.671 1.036
H 0.618 3.584 -0.054
H -1.159 3.659 -1.840
H -2.294 2.757 -0.740
H 2.025 0.089 2.708
H 2.753 -0.028 1.089
H 1.971 -1.452 1.808
H -2.058 -1.160 1.789
H -1.782 -2.898 2.080
H -0.597 -1.696 2.678

Rotational constants (GHz): 1.069, 0.520, 0.509